A distorted molecule: calculated positions (Å) and forces (meV/Å, ±9); atoms in the order of the SMILES, hydrogens last

C=C[C@H](C#N)O/C=C/COC

Energy above the relaxed shape: 368 meV

{"atoms": ["C", "C", "C", "C", "N", "O", "C", "C", "C", "O", "C", "H", "H", "H", "H", "H", "H", "H", "H", "H", "H", "H"],
 "positions": [[-1.762, -1.255, 3.599], [-1.826, -1.39, 2.278], [-0.993, -0.562, 1.349], [-1.86, 0.294, 0.507], [-2.555, 0.95, -0.143], [-0.242, -1.445, 0.54], [0.724, -0.884, -0.244], [1.077, 0.398, -0.326], [2.174, 0.838, -1.245], [1.747, 1.807, -2.181], [0.797, 1.3, -3.095], [-1.097, -0.538, 4.06], [-2.379, -1.854, 4.252], [-2.49, -2.103, 1.807], [-0.326, 0.088, 1.922], [1.211, -1.651, -0.828], [0.574, 1.178, 0.232], [2.596, -0.033, -1.761], [2.973, 1.321, -0.684], [1.196, 0.433, -3.632], [-0.019, 1.046, -2.658], [0.59, 2.095, -3.806]],
 "forces": [[-19.0, -7.0, -14.0], [7.0, 10.0, 28.0], [-1.0, 0.0, -10.0], [-31.0, 33.0, -39.0], [37.0, -35.0, 35.0], [-4.0, 2.0, 6.0], [-6.0, 5.0, -11.0], [-14.0, -3.0, 16.0], [-21.0, 29.0, -24.0], [148.0, 79.0, 78.0], [5085.0, 1547.0, -2889.0], [1.0, -3.0, 0.0], [12.0, 3.0, -7.0], [2.0, 1.0, 4.0], [-6.0, -3.0, 0.0], [6.0, -3.0, -7.0], [9.0, -8.0, 0.0], [6.0, -6.0, -4.0], [6.0, -7.0, 7.0], [79.0, 35.0, -64.0], [-5380.0, -1672.0, 2946.0], [87.0, 0.0, -51.0]]}